Computed acidities (gas phase, 298.15 K, machine-learned potential, ±2 kJ/mol)

CSCC(O)=CNC(C)=O:

| ion formed | atom | deprotonation enthalpy (kJ/mol) |
| --- | --- | --- |
| CSCC([O-])=CNC(C)=O | O | 1431.8 |
| CSCC(O)=C[N-]C(C)=O | N | 1435.6 |
| [CH2-]C(=O)NC=C(O)CSC | C | 1509.6 |

CSC1CC(CN)CCC1=O:

| ion formed | atom | deprotonation enthalpy (kJ/mol) |
| --- | --- | --- |
| CS[C-]1CC(CN)CCC1=O | C | 1488.5 |
| CSC1CC(CN)C[CH-]C1=O | C | 1514.5 |
| CSC1CC(C[NH-])CCC1=O | N | 1626.7 |

CC1CC1S(C)(=O)=O:

| ion formed | atom | deprotonation enthalpy (kJ/mol) |
| --- | --- | --- |
| [CH2-]S(=O)(=O)C1CC1C | C | 1538.8 |
| CC1C[C-]1S(C)(=O)=O | C | 1558.3 |

NC(=O)c1ncno1:

| ion formed | atom | deprotonation enthalpy (kJ/mol) |
| --- | --- | --- |
| [NH-]C(=O)c1ncno1 | N | 1452.5 |

C#Cc1ncccc1OC(C)=O:

| ion formed | atom | deprotonation enthalpy (kJ/mol) |
| --- | --- | --- |
| C#Cc1ncccc1OC([CH2-])=O | C | 1489.4 |
| [C-]#Cc1ncccc1OC(C)=O | C | 1516.8 |

Fc1ccc2nc[nH]c2c1:

| ion formed | atom | deprotonation enthalpy (kJ/mol) |
| --- | --- | --- |
| Fc1ccc2nc[n-]c2c1 | N | 1410.3 |

COC(=O)c1cc(NC(C)=O)cc(OC(C)=O)n1:

| ion formed | atom | deprotonation enthalpy (kJ/mol) |
| --- | --- | --- |
| COC(=O)c1cc([N-]C(C)=O)cc(OC(C)=O)n1 | N | 1398.4 |
| [CH2-]C(=O)Oc1cc(NC(C)=O)cc(C(=O)OC)n1 | C | 1484.6 |
| [CH2-]C(=O)Nc1cc(OC(C)=O)nc(C(=O)OC)c1 | C | 1486.9 |

NC(Cc1ccc(F)cc1)c1cccs1:

| ion formed | atom | deprotonation enthalpy (kJ/mol) |
| --- | --- | --- |
| [NH-]C(Cc1ccc(F)cc1)c1cccs1 | N | 1584.5 |